Reaction enthalpies from bond strengths (computed, gas phase, 298.15 K, bond dissociation enthalpies in kJ/mol, ±2 kJ/mol)

CC(=O)C(C)CCBr + O -> CC(=O)C(O)CCBr + C
Broken: C-C in CC(=O)C(C)CCBr 342, O-H in O 496
Formed: C-O in CC(=O)C(O)CCBr 376, C-H in C 438
ΔH = 838 - 814 = 24 kJ/mol

CSC(=O)C(=O)O + C -> CSC(=O)C(C)=O + O
Broken: C-O in CSC(=O)C(=O)O 457, C-H in C 438
Formed: C-C in CSC(=O)C(C)=O 365, O-H in O 496
ΔH = 895 - 861 = 34 kJ/mol

CCCC#CCCO + BrBr -> CC(Br)CC#CCCO + Br
Broken: C-H in CCCC#CCCO 418, Br-Br in BrBr 192
Formed: C-Br in CC(Br)CC#CCCO 304, H-Br in Br 365
ΔH = 610 - 669 = -59 kJ/mol